Computed isomers (gas phase, 298.15 K)

C7H13N3O2S (±0.02 eV):

| isomer | enthalpy above the lowest of these (eV) |
| --- | --- |
| CC(C)(C)CS(=O)(=O)c1nc[nH]n1 | 0.000 |
| CCO[C@H](OC)Sc1ncnn1C | 0.483 |
| CSc1c(CO)n[nH]c1OCCN | 0.507 |
| CS(=O)(=O)[C@H]1CCC[C@H](N=[N+]=[N-])C1 | 0.827 |
| C[C@H](OCOc1cnns1)N(C)C | 1.348 |
| NN[C@H]1C[C@H]2CC[C@H]2S[C@@H]1[N+](=O)[O-] | 3.583 |

C11H11NO3 (±0.03 eV):

| isomer | enthalpy above the lowest of these (eV) |
| --- | --- |
| C=Cc1cccc(C(=O)OCC(N)=O)c1 | 0.000 |
| Nc1ccc(/C(O)=C/C(=O)CC=O)cc1 | 0.436 |
| C=C(CO/C=C/C(=O)O)c1ccncc1 | 1.326 |
| C=C[C@H](O/C=C/c1ccccc1)[N+](=O)[O-] | 4.506 |

C11H13NO2 (±0.01 eV):

| isomer | enthalpy above the lowest of these (eV) |
| --- | --- |
| O=C(O)C/C=N/CCc1ccccc1 | 0.000 |
| O=C(O)C/C=N\CCc1ccccc1 | 0.223 |

C10H15BrClN5O (±0.012 eV):

| isomer | enthalpy above the lowest of these (eV) |
| --- | --- |
| CN[C@]1(O)Cc2nncc(Br)c2C[C@@](Cl)(NN)C1 | 0.000 |
| CN[C@]1(O)Cc2nncc(Br)c2C[C@](Cl)(NN)C1 | 0.101 |

C8H13NO3 (±0.01 eV):

| isomer | enthalpy above the lowest of these (eV) |
| --- | --- |
| CC(=O)C[C@H]1C(=O)N[C@@H]1CCO | 0.000 |
| CC(=O)C[C@H]1C(=O)N[C@H]1CCO | 0.091 |

C18H29N5O (±0.015 eV):

| isomer | enthalpy above the lowest of these (eV) |
| --- | --- |
| OC[C@H]1[C@H](/C=C\c2cn[nH]c2)CC[C@@H]2CNCN[C@@H]3NCCC[C@@]231 | 0.000 |
| OC[C@H]1[C@H](/C=C/c2cn[nH]c2)CC[C@H]2CNCN[C@H]3NCCC[C@@]231 | 0.231 |
| OC[C@H]1[C@@H](/C=C/c2cn[nH]c2)CC[C@@H]2CNCN[C@H]3NCCC[C@@]231 | 0.235 |
| OC[C@H]1[C@@H](/C=C/c2cn[nH]c2)CC[C@@H]2CNCN[C@@H]3NCCC[C@]231 | 0.254 |

C8H13F (±0.018 eV):

| isomer | enthalpy above the lowest of these (eV) |
| --- | --- |
| CC[C@H]1CCC=C[C@@H]1F | 0.000 |
| CC(C)(C)[C@H]1C=C1CF | 2.148 |

C9H14 (±0.008 eV):

| isomer | enthalpy above the lowest of these (eV) |
| --- | --- |
| C#CCC/C=C/C(C)C | 0.000 |
| C#CCC/C=C\C(C)C | 0.045 |